## Computed heats of reaction (isolated molecules, 298.15 K, ±0.03 eV)

reaction: heat of reaction (eV)
NCC(=O)CC(=O)c1ccc(N)cc1 + O (water) -> NCC(O)(O)CC(=O)c1ccc(N)cc1: -0.438
NCC(=O)CC(=O)c1ccc(N)cc1 + O[N+](=O)[O-] (nitric acid) -> NCC(=O)CC(=O)c1ccc(N)c([N+](=O)[O-])c1 + O (water): -1.361
NCC(=O)CC(=O)c1ccc(N)cc1 + NO (hydroxylamine) -> NCC(=O)CC(=NO)c1ccc(N)cc1 + O (water): -0.440
NCC(=O)CC(=O)c1ccc(N)cc1 + ClCl (chlorine) -> Nc1ccc(C(=O)CC(=O)C(N)Cl)cc1 + Cl (hydrogen chloride): -1.444
NCC(=O)CC(=O)c1ccc(N)cc1 + ClCl (chlorine) -> NCC(=O)CC(=O)c1ccc(N)cc1Cl + Cl (hydrogen chloride): -1.096
NCC(=O)CC(=O)c1ccc(N)cc1 + O (water) -> NCC(=O)CC(O)(O)c1ccc(N)cc1: -0.233
NCC(=O)CC(=O)c1ccc(N)cc1 + ClCl (chlorine) -> NCC(=O)CC(=O)c1ccc(N)c(Cl)c1 + Cl (hydrogen chloride): -1.319
NCC(=O)CC(=O)c1ccc(N)cc1 + CN (methylamine) -> CN=C(CC(=O)CN)c1ccc(N)cc1 + O (water): 0.029
COC(=O)c1ccc(C=O)cc1 + O (water) -> CO (methanol) + O=Cc1ccc(C(=O)O)cc1: 0.224
COC(=O)c1ccc(C=O)cc1 + C#N (hydrogen cyanide) -> COC(=O)c1ccc(C(O)C#N)cc1: -0.357
COC(=O)c1ccc(C=O)cc1 + C (methane) -> C=O (formaldehyde) + COC(=O)c1ccc(C)cc1: 0.492
COC(=O)c1ccc(C=O)cc1 + O[N+](=O)[O-] (nitric acid) -> COC(=O)c1ccc(C=O)cc1[N+](=O)[O-] + O (water): -0.973
COC(=O)c1ccc(C=O)cc1 + O (water) -> COC(=O)c1ccc(C(O)O)cc1: -0.173
COC(=O)c1ccc(C=O)cc1 + [H][H] (hydrogen) -> COC(=O)c1ccc(CO)cc1: -0.633
COC(=O)c1ccc(C=O)cc1 + O[N+](=O)[O-] (nitric acid) -> COC(=O)c1ccc(C=O)c([N+](=O)[O-])c1 + O (water): -1.032
COC(=O)c1ccc(C=O)cc1 + ClCl (chlorine) -> COC(=O)c1ccc(C=O)c(Cl)c1 + Cl (hydrogen chloride): -1.164
C=CC(C)(C)CS(C)(=O)=O + ClCl (chlorine) -> C=CC(C)(C)CS(=O)(=O)CCl + Cl (hydrogen chloride): -1.043
C=CC(C)(C)CS(C)(=O)=O + C=CC=C (1,3-butadiene) -> CC(C)(CS(C)(=O)=O)C1CC=CCC1: -1.632
C=CC(C)(C)CS(C)(=O)=O + Cl (hydrogen chloride) -> CC(C)(CCCl)CS(C)(=O)=O: -0.611
C=CC(C)(C)CS(C)(=O)=O + Br (hydrogen bromide) -> CC(Br)C(C)(C)CS(C)(=O)=O: -0.839
C=CC(C)(C)CS(C)(=O)=O + Br (hydrogen bromide) -> CC(C)(CCBr)CS(C)(=O)=O: -0.700
C=CC(C)(C)CS(C)(=O)=O + BrBr (bromine) -> CC(C)(CS(C)(=O)=O)C(Br)CBr: -1.176
C=CC(C)(C)CS(C)(=O)=O + Cl (hydrogen chloride) -> CC(Cl)C(C)(C)CS(C)(=O)=O: -0.761
C=CC(C)(C)CS(C)(=O)=O + [H][H] (hydrogen) -> CCC(C)(C)CS(C)(=O)=O: -1.316
CC(CN(C)C)CN(C)C + ClCl (chlorine) -> CN(C)CC(C)(Cl)CN(C)C + Cl (hydrogen chloride): -1.350
CC(CN(C)C)CN(C)C + ClCl (chlorine) -> CN(C)CC(CCl)CN(C)C + Cl (hydrogen chloride): -1.265
CC(CN(C)C)CN(C)C + C (methane) -> CC(C)CN(C)C + CN(C)C (trimethylamine): 0.145
OCC1CC(F)CO1 -> O=CC1CC(F)CO1 + [H][H] (hydrogen): 0.912
OCC1CC(F)CO1 + ClCl (chlorine) -> OCC1CC(F)(Cl)CO1 + Cl (hydrogen chloride): -1.309
OCC1CC(F)CO1 -> C=C1CC(F)CO1 + O (water): 0.268
OCC1CC(F)CO1 + C (methane) -> CC1CC(F)CO1 + CO (methanol): 0.299
OCC1CC(F)CO1 + ClCl (chlorine) -> OCC1OCC(F)C1Cl + Cl (hydrogen chloride): -1.199
COc1cccc2cc(C(F)(F)F)[nH]c12 + ClCl (chlorine) -> FC(F)(F)c1cc2cccc(OCCl)c2[nH]1 + Cl (hydrogen chloride): -1.278
COc1cccc2cc(C(F)(F)F)[nH]c12 + O[N+](=O)[O-] (nitric acid) -> COc1c([N+](=O)[O-])ccc2cc(C(F)(F)F)[nH]c12 + O (water): -1.014
COc1cccc2cc(C(F)(F)F)[nH]c12 + ClCl (chlorine) -> COc1c(Cl)ccc2cc(C(F)(F)F)[nH]c12 + Cl (hydrogen chloride): -1.092
COc1cccc2cc(C(F)(F)F)[nH]c12 + O[N+](=O)[O-] (nitric acid) -> COc1cccc2c([N+](=O)[O-])c(C(F)(F)F)[nH]c12 + O (water): -1.115
COc1cccc2cc(C(F)(F)F)[nH]c12 + ClCl (chlorine) -> COc1cc(Cl)cc2cc(C(F)(F)F)[nH]c12 + Cl (hydrogen chloride): -1.261
COc1cccc2cc(C(F)(F)F)[nH]c12 + C (methane) -> COc1cccc2cc(C)[nH]c12 + FC(F)F (fluoroform): 0.130